## Geometry, computed (gas phase, Å, at the energy minimum)

30
C12H8ClF3N2O4
H 1.2152 2.1343 -0.3699
H -3.8911 -1.4668 2.9048
F 1.7143 2.3085 -3.2455
H 4.4204 -3.4015 0.8100
C 4.0699 -2.5000 0.3434
O 0.2347 -1.5593 0.4680
C -4.4594 -0.3635 1.1523
C -1.7810 0.2118 0.8945
C 2.8766 -0.8022 0.0798
F 0.2587 0.8106 -3.7855
F -0.2262 2.3249 -2.3331
O -0.4364 0.5849 0.7667
O 3.0395 -1.8442 0.9217
H -1.4738 -0.9437 2.6711
H -4.7223 0.8091 -0.6275
N 4.5061 -1.9378 -0.7277
C -4.0175 0.4221 0.0940
C 0.7438 1.5174 -2.7868
H 2.8193 1.6044 -0.9800
C 1.8101 1.2950 -0.7206
C 1.8503 0.2349 0.3734
H -2.2931 1.3210 -0.8564
C -2.1946 -0.5691 1.9599
C -2.6645 0.7144 -0.0433
C -3.5488 -0.8571 2.0814
N 3.7108 -0.7988 -0.9009
C 0.4599 -0.3898 0.5484
H -5.5104 -0.5902 1.2549
O 1.1786 0.6704 -1.8419
Cl 2.3109 1.0602 1.8948
SMILES: O=C(Oc1ccccc1)[C@](Cl)(COC(F)(F)F)c1nnco1

35
C13H13F2N3O4
C -0.6496 -2.9529 -1.1888
O 0.5612 0.9551 2.3791
C 1.3166 2.4870 4.0868
H 1.1336 1.9875 5.0178
H 0.8202 -4.0699 -4.5901
H 0.9389 -1.6767 -3.9018
C -0.1887 -4.6893 -2.7988
H 0.4293 -0.3315 0.8451
F 0.4356 1.8893 -1.6354
O 0.0767 -0.7108 -1.6437
C -0.7446 1.4340 -1.1386
C 0.4089 -3.7582 -3.6409
N -1.9544 1.0395 0.9407
H 1.4457 1.0914 0.5041
C 0.5269 0.7413 0.9677
C -0.0520 -2.0456 -2.0471
H 2.1754 4.3150 4.7661
O -2.0650 -0.2732 -2.2386
H -1.8854 1.1561 1.9465
H 2.3901 4.9909 2.3411
H -1.0487 -2.6112 -0.2440
H -1.1789 -5.0097 -0.9203
N 1.5125 3.0964 1.9188
C 0.4800 -2.4203 -3.2669
H -2.8508 -0.4836 0.2639
H -0.5858 2.5318 0.6310
C 1.1061 2.1246 2.7829
F -1.7060 2.2706 -1.5648
C -0.6805 1.4718 0.3851
C -0.7164 -4.2862 -1.5759
C 1.9798 4.0597 2.6881
O -2.0461 -0.3912 0.7818
H -0.2432 -5.7271 -3.0942
C -1.0244 0.0523 -1.7530
N 1.8828 3.7431 3.9965
SMILES: O=C(Oc1ccccc1)C(F)(F)[C@H](COc1c[nH]cn1)NO

32
C13H15ClO3
O 0.3931 -1.3240 0.2962
C -2.1597 0.5212 -2.5067
C -2.6048 -1.0169 -0.5687
H 3.2850 -0.4651 0.8421
H 4.2554 -0.4205 3.1325
H -1.4539 -2.3327 0.2417
C 0.5389 -0.3270 -0.3607
H -0.3504 1.7521 -2.7411
H -2.1083 -0.2339 0.0173
H -0.5728 -1.4852 -3.3469
C 1.5157 1.5016 3.6652
H -2.9982 1.1003 -2.1193
C 3.3372 0.1091 2.9245
H 0.0545 1.9990 2.1507
H -3.6755 -0.8214 -0.5080
C 1.6256 0.7638 1.3979
C 0.9701 1.4758 2.3857
H -2.2115 0.5539 -3.5947
C 2.8039 0.0789 1.6419
C -2.1779 -0.9364 -2.0335
C 2.6960 0.8190 3.9354
C 0.0971 -0.1670 -1.8109
C -0.7314 -1.3625 -2.2762
H 3.1163 0.8401 4.9302
H -0.9068 1.6215 -1.0887
Cl 1.6325 -0.0544 -2.7433
H -2.8562 -1.5543 -2.6217
O 1.1036 0.8026 0.1008
H -0.4408 -2.2839 -1.7793
H 1.0166 2.0543 4.4479
C -0.8057 1.0748 -2.0241
O -2.3879 -2.2825 0.0138
SMILES: O=C(Oc1ccccc1)[C@]1(Cl)CC[C@H](CO)C1

35
C14H15NO4S
C -0.4111 -0.4287 -0.0363
H 0.3151 0.9794 -2.0218
C 2.0577 -4.7307 0.0946
O 0.0510 2.4712 3.1251
O -0.1955 0.3670 2.6604
O 0.9081 -0.7441 -0.0364
H -2.6458 0.5444 0.3660
O -1.2935 -1.2327 -0.1266
H -0.5078 3.7343 0.8866
S 0.5611 3.2246 -1.2379
C -1.7188 1.8071 -2.0476
C 0.4049 1.7766 0.9164
C -2.5484 2.3184 -0.8767
H 1.0118 -4.8205 1.9687
C 0.4101 3.2472 0.5650
H 2.3745 -5.7628 0.1314
C -0.5972 1.0808 -0.0057
C 1.2433 -2.0988 0.0028
C -2.0665 1.4622 0.3007
H 1.2590 3.7722 0.9918
C 2.0063 -2.6020 -1.0355
H 0.2862 -2.4440 1.8852
N 0.0527 1.5249 2.3565
H 1.3958 1.3445 0.7935
H -2.0855 0.8288 -2.3690
C 2.4171 -3.9305 -0.9833
H -3.6195 2.2259 -1.0409
H -2.3253 3.3727 -0.7069
H -2.1593 1.9784 1.2562
H -1.7101 2.4728 -2.9083
C 1.2907 -4.2011 1.1284
H 3.0156 -4.3362 -1.7861
C -0.3304 1.6338 -1.4400
H 2.2744 -1.9600 -1.8620
C 0.8794 -2.8747 1.0919
SMILES: O=C(Oc1ccccc1)[C@]12CCC[C@H]1SC[C@H]2[N+](=O)[O-]

35
C14H15NO4S
S 0.3263 1.0354 2.6856
C 2.0818 -2.1075 -0.0666
C 0.8444 2.3151 0.0886
N -3.1463 1.6900 1.5555
H 1.2821 3.2779 0.3421
C -0.1341 1.8547 1.1504
C -1.4017 0.4296 2.8712
O 0.5395 -0.3862 -0.7497
O -0.7938 -1.5214 0.6625
H 0.4337 1.9513 -2.0249
H 2.1120 -1.6786 0.9251
H -1.6996 0.9789 -1.6538
C -0.0667 2.3960 -1.1692
C -1.0854 0.8739 0.4550
C 1.2611 -1.5499 -1.0334
H 1.6483 1.5992 -0.0568
H -2.1980 2.3411 -0.6673
H -1.3614 -0.6180 3.1532
C -1.3874 1.6355 -0.8446
C 1.9512 -3.1735 -2.6416
H 3.3749 -4.6176 -1.9433
H -0.2905 3.4308 -1.4207
H -1.9077 1.0042 3.6414
H 1.9003 -3.5844 -3.6395
H -0.7499 2.7154 1.4218
O -2.9171 2.6727 2.2456
H 3.4869 -3.6692 0.3383
H -2.7256 -0.3102 1.2890
C 2.8429 -3.2197 -0.4037
C 1.1813 -2.0613 -2.3156
O -4.1220 1.5541 0.8340
C 2.7795 -3.7531 -1.6880
C -0.4452 -0.4837 0.1700
H 0.5296 -1.5925 -3.0386
C -2.1434 0.5713 1.5282
SMILES: O=C(Oc1ccccc1)[C@]12CCC[C@@H]1SC[C@H]2[N+](=O)[O-]